Electron affinities of radicals, calculated (isolated molecules, 298.15 K, ±0.4 kcal/mol)

| radical | anion | electron affinity (kcal/mol) |
| --- | --- | --- |
| C=CCC(C)[S] | C=CCC(C)[S-] | 51.3 |